Enthalpies of homolysis, calculated (isolated molecules, 298.15 K, ±0.5 kcal/mol)

O=[N+]([O-])c1ccc(F)s1:

bond: radicals formed, enthalpy of homolysis (kcal/mol)
C-N: O=[N+][O-] + Fc1cc[c]s1, 74.7
C-H: O=[N+]([O-])c1c[c]c(F)s1 + [H] (hydrogen atom), 118.4
C-H: O=[N+]([O-])c1[c]cc(F)s1 + [H] (hydrogen atom), 118.6
C-F: O=[N+]([O-])c1cc[c]s1 + [F] (fluorine atom), 123.9

O=[N+]([O-])c1cccs1 (2-nitrothiophene):

C-N: O=[N+][O-] + [c]1cccs1, 74.6
C-H: O=[N+]([O-])c1c[c]cs1 + [H] (hydrogen atom), 116.1
C-H: O=[N+]([O-])c1cc[c]s1 + [H] (hydrogen atom), 117.7
C-H: O=[N+]([O-])c1[c]ccs1 + [H] (hydrogen atom), 118.4

OCCc1ccc(-c2ccc(F)cc2)s1:

C-C: [CH2]O + [CH2]c1ccc(-c2ccc(F)cc2)s1, 71.6
C-H: OC[CH]c1ccc(-c2ccc(F)cc2)s1 + [H] (hydrogen atom), 85.0
C-H: O[CH]Cc1ccc(-c2ccc(F)cc2)s1 + [H] (hydrogen atom), 95.4
C-O: [OH] (hydroxyl radical) + [CH2]Cc1ccc(-c2ccc(F)cc2)s1, 95.7
O-H: [O]CCc1ccc(-c2ccc(F)cc2)s1 + [H] (hydrogen atom), 106.3
C-C: [CH2]CO + Fc1ccc(-c2cc[c]s2)cc1, 109.5
C-H: OCCc1ccc(-c2[c]cc(F)cc2)s1 + [H] (hydrogen atom), 113.0
C-H: OCCc1c[c]c(-c2ccc(F)cc2)s1 + [H] (hydrogen atom), 115.0
C-H: OCCc1ccc(-c2c[c]c(F)cc2)s1 + [H] (hydrogen atom), 115.2
C-H: OCCc1[c]cc(-c2ccc(F)cc2)s1 + [H] (hydrogen atom), 115.5
C-C: OCCc1cc[c]s1 + Fc1cc[c]cc1, 124.0
C-F: OCCc1ccc(-c2cc[c]cc2)s1 + [F] (fluorine atom), 126.6